# Bond strengths, computed (isolated molecules, 298.15 K, some bonds left out, machine-learned potential, ±0.02 eV)

## C=C(C)CC(=O)SC

bond: radicals formed | bond dissociation enthalpy (eV)
C-C: [CH2]C(=C)C + CS[C]=O | 3.017
C-S: C=C(C)C[C]=O + C[S] | 3.249
C-S: C=C(C)CC(=O)[S] + [CH3] (methyl radical) | 3.310
C-H: C=C(C)[CH]C(=O)SC + [H] (hydrogen atom) | 3.589
C-H: [CH2]C(=C)CC(=O)SC + [H] (hydrogen atom) | 3.859
C-C: C=[C]C + [CH2]C(=O)SC | 4.047
C-H: [CH2]SC(=O)CC(=C)C + [H] (hydrogen atom) | 4.142
C-C: C=[C]CC(=O)SC + [CH3] (methyl radical) | 4.353
C-H: [CH]=C(C)CC(=O)SC + [H] (hydrogen atom) | 4.871

## CC(C)CC=CCl

C-C: C[CH]C (isopropyl radical) + [CH2]C=CCl | 3.147
C-H: CC(C)[CH]C=CCl + [H] (hydrogen atom) | 3.716
C-C: [CH3] (methyl radical) + C[CH]CC=CCl | 3.857
C-Cl: [CH]=CCC(C)C + [Cl] (chlorine atom) | 4.156
C-H: C[C](C)CC=CCl + [H] (hydrogen atom) | 4.218
C-H: [CH2]C(C)CC=CCl + [H] (hydrogen atom) | 4.415
C-C: [CH2]C(C)C + [CH]=CCl | 4.461
C-H: CC(C)C[C]=CCl + [H] (hydrogen atom) | 4.684
C-H: CC(C)CC=[C]Cl + [H] (hydrogen atom) | 4.729

## C#Cc1cnccc1N(C)C

C-N: C#Cc1cnccc1[N]C + [CH3] (methyl radical) | 3.179
C-H: C#Cc1cnccc1N([CH2])C + [H] (hydrogen atom) | 3.959
C-N: C#Cc1[c]ccnc1 + C[N]C | 4.187
C-H: C#Cc1cn[c]cc1N(C)C + [H] (hydrogen atom) | 4.658
C-H: C#Cc1[c]nccc1N(C)C + [H] (hydrogen atom) | 4.693
C-H: C#Cc1cnc[c]c1N(C)C + [H] (hydrogen atom) | 4.879
C-H: [C]#Cc1cnccc1N(C)C + [H] (hydrogen atom) | 5.428
C-C: [C]#C + CN(C)c1[c]cncc1 | 5.937

## CC(C)(C)CC(=O)Nc1cccc(Br)c1

C-Br: CC(C)(C)CC(=O)Nc1c[c]ccc1 + [Br] (bromine atom) | 3.553
C-C: C[C](C)C (tert-butyl radical) + [CH2]C(=O)Nc1cccc(Br)c1 | 3.599
C-N: CC(C)(C)C[C]=O + [NH]c1cccc(Br)c1 | 3.615
C-C: [CH3] (methyl radical) + C[C](C)CC(=O)Nc1cccc(Br)c1 | 3.765
C-C: [CH2]C(C)(C)C + O=[C]Nc1cccc(Br)c1 | 3.822
C-H: CC(C)(C)[CH]C(=O)Nc1cccc(Br)c1 + [H] (hydrogen atom) | 4.099
N-H: CC(C)(C)CC(=O)[N]c1cccc(Br)c1 + [H] (hydrogen atom) | 4.227
C-H: [CH2]C(C)(C)CC(=O)Nc1cccc(Br)c1 + [H] (hydrogen atom) | 4.408
C-N: CC(C)(C)CC([NH])=O + Brc1c[c]ccc1 | 4.779
C-H: CC(C)(C)CC(=O)Nc1c[c]cc(Br)c1 + [H] (hydrogen atom) | 4.884
C-H: CC(C)(C)CC(=O)Nc1[c]ccc(Br)c1 + [H] (hydrogen atom) | 4.931
C-H: CC(C)(C)CC(=O)Nc1[c]c(Br)ccc1 + [H] (hydrogen atom) | 4.955
C-H: CC(C)(C)CC(=O)Nc1cc[c]c(Br)c1 + [H] (hydrogen atom) | 4.977

## C=C(C)C(O)C(O)COC(C)=O

C-C: C=C(C)[CH]O + CC(=O)OC[CH]O | 2.928
C-H: C=C(C)[C](O)C(O)COC(C)=O + [H] (hydrogen atom) | 3.579
C-O: C=C(C)[CH]C(O)COC(C)=O + [OH] (hydroxyl radical) | 3.684
C-C: C=C(C)C(O)[CH]O + [CH2]OC(C)=O | 3.798
C-H: [CH2]C(=C)C(O)C(O)COC(C)=O + [H] (hydrogen atom) | 3.826
C-O: [CH2]C(O)C(O)C(=C)C + CC([O])=O | 3.918
C-H: C=C(C)C(O)[C](O)COC(C)=O + [H] (hydrogen atom) | 4.022
C-C: C=[C]C + CC(=O)OCC(O)[CH]O | 4.087
C-C: C=C(C)C(O)C(O)CO[C]=O + [CH3] (methyl radical) | 4.120
C-O: C=C(C)C(O)[CH]COC(C)=O + [OH] (hydroxyl radical) | 4.249
C-H: [CH2]C(=O)OCC(O)C(O)C(=C)C + [H] (hydrogen atom) | 4.275
C-O: C=C(C)C(O)C(O)C[O] + C[C]=O (acetyl radical) | 4.305
C-H: C=C(C)C(O)C(O)[CH]OC(C)=O + [H] (hydrogen atom) | 4.350
C-C: C=[C]C(O)C(O)COC(C)=O + [CH3] (methyl radical) | 4.368
O-H: C=C(C)C([O])C(O)COC(C)=O + [H] (hydrogen atom) | 4.620
O-H: C=C(C)C(O)C([O])COC(C)=O + [H] (hydrogen atom) | 4.650
C-H: [CH]=C(C)C(O)C(O)COC(C)=O + [H] (hydrogen atom) | 4.852

## Cc1nc2ccc(Br)cc2[nH]1

C-Br: Cc1nc2cc[c]cc2[nH]1 + [Br] (bromine atom) | 3.574
C-H: [CH2]c1nc2ccc(Br)cc2[nH]1 + [H] (hydrogen atom) | 3.930
C-C: [CH3] (methyl radical) + Brc1ccc2n[c][nH]c2c1 | 4.783
C-H: Cc1nc2c[c]c(Br)cc2[nH]1 + [H] (hydrogen atom) | 4.956
C-H: Cc1nc2ccc(Br)[c]c2[nH]1 + [H] (hydrogen atom) | 4.968
C-H: Cc1nc2[c]cc(Br)cc2[nH]1 + [H] (hydrogen atom) | 4.970

## NC(=S)NS

N-S: [NH]C(N)=S + [SH] (sulfanyl radical) | 2.608
S-H: NC(=S)N[S] + [H] (hydrogen atom) | 3.102
C-N: N[C]=S + [NH]S | 3.306
N-H: NC(=S)[N]S + [H] (hydrogen atom) | 3.632
C-N: [NH2] (amino radical) + S=[C]NS | 4.139
N-H: [NH]C(=S)NS + [H] (hydrogen atom) | 4.321

## CC1CC(=O)N(Cl)C1

Cl-N: CC1C[N]C(=O)C1 + [Cl] (chlorine atom) | 2.775
C-C: [CH3] (methyl radical) + O=C1C[CH]CN1Cl | 3.862
C-H: CC1[CH]N(Cl)C(=O)C1 + [H] (hydrogen atom) | 4.111
C-H: CC1[CH]C(=O)N(Cl)C1 + [H] (hydrogen atom) | 4.138
C-H: C[C]1CC(=O)N(Cl)C1 + [H] (hydrogen atom) | 4.204
C-H: [CH2]C1CC(=O)N(Cl)C1 + [H] (hydrogen atom) | 4.422